Distorted molecules, calculated positions (Å), relaxed positions (Å), forces (eV/Å, ±0.009) and work on the way back, half of force times distance (eV). Atoms in the order of the SMILES, hydrogens last

C#C/C=C\c1cccc(C(C)=O)c1

23
positions, relaxed positions, forces, work
C -0.842 2.595 2.278 -0.912 2.590 2.195 -5.758 10.752 -3.086 0.303
C -0.380 1.610 2.520 -0.281 1.610 2.515 5.225 -9.584 2.526 0.252
C 0.401 0.543 2.964 0.462 0.492 2.987 0.707 -1.119 3.431 0.090
C 0.733 -0.604 2.387 0.875 -0.582 2.284 2.568 -2.782 -1.938 0.252
C 0.664 -1.016 0.936 0.698 -0.911 0.871 -2.093 5.492 -1.161 0.290
C 1.194 -2.080 0.343 1.205 -2.135 0.418 1.588 -5.867 0.184 0.177
C 1.052 -2.564 -1.052 1.073 -2.521 -0.911 2.051 -0.367 6.019 0.438
C 0.387 -1.747 -1.813 0.432 -1.689 -1.814 -1.975 0.939 -5.822 -0.014
C -0.142 -0.519 -1.530 -0.079 -0.462 -1.384 4.289 -0.755 11.016 0.918
C -0.719 0.353 -2.360 -0.768 0.415 -2.381 -2.297 2.587 -2.538 0.163
C -1.203 1.673 -1.870 -1.326 1.735 -1.911 -8.834 -2.273 -3.233 0.539
O -0.879 0.017 -3.510 -0.873 0.068 -3.540 -0.486 0.079 -2.023 0.031
C 0.144 -0.056 -0.044 0.054 -0.079 -0.053 -1.788 -1.967 -2.938 0.116
H -1.384 3.458 1.961 -1.467 3.447 1.903 0.207 -0.072 0.181 -0.013
H 0.739 0.556 4.080 0.709 0.524 4.040 -0.770 0.418 -2.063 0.046
H 1.450 -1.340 2.884 1.425 -1.325 2.849 -1.316 1.209 0.016 0.025
H 1.639 -2.866 1.070 1.704 -2.789 1.121 -0.444 1.264 -1.250 0.002
H 1.499 -3.547 -1.180 1.472 -3.472 -1.235 -0.327 0.411 -0.807 0.042
H 0.195 -1.890 -2.880 0.313 -1.963 -2.853 0.264 -0.961 0.098 0.052
H -2.074 1.621 -1.087 -2.041 1.585 -1.103 1.920 -0.287 -1.062 0.045
H -1.812 2.173 -2.777 -1.811 2.225 -2.748 1.732 -1.030 1.798 0.000
H -0.520 2.260 -1.575 -0.526 2.370 -1.526 5.073 4.370 2.324 0.282
H -0.294 0.915 0.200 -0.341 0.868 0.275 0.461 -0.458 0.330 0.012

Sum of the work: 4.049 eV. Energy above the relaxed shape: 4.081 eV

C=C(C)[C@H](C#CC)c1ccccc1

27
positions, relaxed positions, forces, work
C -1.690 -2.463 -0.717 -1.690 -2.463 -0.717 0.034 -0.119 -0.128 0.000
C -0.879 -1.411 -0.833 -0.879 -1.411 -0.833 -0.537 0.083 0.700 0.000
C 0.147 -1.286 -1.918 0.147 -1.286 -1.918 -0.013 0.216 0.165 0.000
C -1.014 -0.288 0.225 -0.950 -0.268 0.167 4.068 1.542 -3.808 0.256
C -1.321 0.981 -0.505 -1.321 0.981 -0.505 -0.298 -0.569 0.609 0.000
C -1.631 1.993 -1.084 -1.631 1.993 -1.084 0.023 -0.029 0.024 0.000
C -2.012 3.221 -1.777 -2.012 3.221 -1.777 0.016 -0.036 -0.043 0.000
C 0.355 -0.162 0.947 0.355 -0.162 0.947 -0.756 -0.254 0.272 0.000
C 0.721 -1.227 1.772 0.721 -1.227 1.772 0.109 0.000 0.046 0.000
C 1.911 -1.193 2.486 1.911 -1.193 2.486 -0.001 -0.014 -0.026 0.000
C 2.756 -0.091 2.381 2.756 -0.091 2.381 -0.018 0.007 -0.015 0.000
C 2.399 0.971 1.561 2.399 0.971 1.561 -0.013 -0.076 -0.030 0.000
C 1.202 0.935 0.847 1.202 0.935 0.847 -0.090 0.045 -0.104 0.000
H -2.424 -2.522 0.075 -2.424 -2.522 0.075 -0.003 -0.018 -0.010 0.000
H -1.640 -3.287 -1.416 -1.640 -3.287 -1.416 -0.021 -0.025 0.005 0.000
H -0.028 -0.382 -2.504 -0.028 -0.382 -2.504 0.006 -0.010 0.003 0.000
H 0.116 -2.147 -2.582 0.116 -2.147 -2.582 -0.037 -0.012 0.034 0.000
H 1.148 -1.206 -1.492 1.148 -1.206 -1.492 0.006 0.000 -0.007 0.000
H -1.741 -0.510 0.882 -1.741 -0.510 0.882 -2.509 -0.791 2.254 0.000
H -2.430 2.995 -2.757 -2.430 2.995 -2.757 0.002 0.011 0.000 0.000
H -1.150 3.869 -1.916 -1.150 3.869 -1.916 0.023 0.029 -0.010 0.000
H -2.760 3.768 -1.207 -2.760 3.768 -1.207 -0.005 -0.002 0.014 0.000
H 0.070 -2.089 1.844 0.070 -2.089 1.844 0.004 0.011 0.013 0.000
H 2.179 -2.023 3.124 2.179 -2.023 3.124 0.009 -0.017 0.011 0.000
H 3.683 -0.064 2.935 3.683 -0.064 2.935 0.011 0.006 0.014 0.000
H 3.048 1.830 1.474 3.048 1.830 1.474 -0.001 0.010 -0.007 0.000
H 0.922 1.765 0.214 0.922 1.765 0.214 -0.009 0.012 0.019 0.000

Sum of the work: 0.256 eV. Energy above the relaxed shape: 0.238 eV

C=C[C@H](CC)O/C=C\CC(=O)O

26
positions, relaxed positions, forces, work
C -2.202 0.365 1.244 -2.202 0.365 1.244 -0.620 -0.098 3.711 0.000
C -1.220 0.076 2.094 -1.220 0.076 2.094 0.005 -0.020 0.121 0.000
C 0.202 -0.202 1.704 0.202 -0.202 1.704 -0.025 0.002 0.024 0.000
C 1.151 0.846 2.264 1.151 0.846 2.264 -0.014 0.018 -0.026 0.000
C 2.611 0.519 1.996 2.611 0.519 1.996 0.019 0.016 0.001 0.000
O 0.377 -0.215 0.292 0.377 -0.215 0.292 -0.002 0.034 0.003 0.000
C -0.068 -1.337 -0.337 -0.068 -1.337 -0.337 -0.021 -0.030 0.007 0.000
C -0.212 -1.395 -1.659 -0.212 -1.395 -1.659 -0.009 -0.004 -0.023 0.000
C 0.058 -0.239 -2.563 0.058 -0.239 -2.563 -0.015 0.009 -0.018 0.000
C -1.103 0.076 -3.468 -1.103 0.076 -3.468 -0.065 -0.038 -0.007 0.000
O -2.139 -0.531 -3.541 -2.139 -0.531 -3.541 0.060 0.034 0.003 0.000
O -0.843 1.159 -4.234 -0.843 1.159 -4.234 0.032 -0.005 0.018 0.000
H -2.050 0.394 0.263 -2.036 0.397 0.177 0.610 0.121 -3.890 0.172
H -3.200 0.571 1.604 -3.200 0.571 1.604 0.021 -0.014 0.056 0.000
H -1.419 0.041 3.160 -1.419 0.041 3.160 0.024 -0.004 -0.001 0.000
H 0.495 -1.185 2.098 0.495 -1.185 2.098 -0.001 -0.007 -0.002 0.000
H 0.882 1.808 1.823 0.882 1.808 1.823 0.008 -0.012 0.007 0.000
H 0.968 0.926 3.336 0.968 0.926 3.336 -0.003 -0.002 0.008 0.000
H 2.881 -0.443 2.434 2.881 -0.443 2.434 0.001 -0.003 0.004 0.000
H 3.263 1.277 2.427 3.263 1.277 2.427 -0.005 -0.008 -0.007 0.000
H 2.805 0.469 0.927 2.805 0.469 0.927 0.000 -0.006 0.002 0.000
H -0.285 -2.183 0.304 -0.285 -2.183 0.304 0.003 0.004 0.002 0.000
H -0.557 -2.323 -2.090 -0.557 -2.323 -2.090 0.004 0.008 0.011 0.000
H 0.296 0.658 -1.994 0.296 0.658 -1.994 0.005 0.002 0.009 0.000
H 0.918 -0.424 -3.212 0.918 -0.424 -3.212 0.011 0.001 0.001 0.000
H -1.623 1.290 -4.787 -1.623 1.290 -4.787 -0.026 -0.001 -0.013 0.000

Sum of the work: 0.172 eV. Energy above the relaxed shape: 0.157 eV

C=CO[C@H](F)/C=C\O

15
positions, relaxed positions, forces, work
C -2.165 1.240 0.823 -2.165 1.240 0.823 0.069 0.009 -0.098 0.000
C -1.474 0.143 1.109 -1.474 0.143 1.109 0.004 0.261 -0.292 0.000
O -0.400 -0.361 0.418 -0.400 -0.361 0.418 -0.590 -2.715 0.660 0.000
C 0.179 0.265 -0.613 0.195 0.468 -0.533 -0.450 8.567 2.960 0.984
F -0.645 0.567 -1.632 -0.645 0.567 -1.632 -0.932 -1.173 -1.429 0.000
C 1.506 -0.083 -0.959 1.506 -0.083 -0.959 1.213 -2.231 -0.826 0.000
C 2.048 -1.254 -0.606 2.048 -1.254 -0.606 0.640 -0.187 -0.155 0.000
O 1.546 -2.192 0.218 1.546 -2.192 0.218 -0.080 0.016 -0.104 0.000
H -2.972 1.514 1.483 -2.972 1.514 1.483 0.005 -0.004 0.035 0.000
H -1.977 1.852 -0.043 -1.977 1.852 -0.043 0.025 -0.018 -0.009 0.000
H -1.702 -0.492 1.950 -1.702 -0.492 1.950 0.101 -0.018 -0.009 0.000
H 0.270 1.479 -0.130 0.270 1.479 -0.130 0.164 -2.588 -1.056 0.000
H 2.064 0.537 -1.643 2.064 0.537 -1.643 -0.255 0.097 0.064 0.000
H 3.016 -1.539 -0.992 3.016 -1.539 -0.992 0.113 0.036 0.197 0.000
H 0.691 -1.876 0.535 0.691 -1.876 0.535 -0.026 -0.051 0.064 0.000

Sum of the work: 0.984 eV. Energy above the relaxed shape: 1.136 eV

O=C1C[C@H]1CCl

11
positions, relaxed positions, forces, work
O -1.983 -0.755 1.350 -1.983 -0.755 1.350 -0.031 0.035 -0.022 0.000
C -1.134 -0.656 0.515 -1.134 -0.656 0.515 0.068 -0.098 0.094 0.000
C -0.780 -0.609 -0.904 -0.780 -0.609 -0.904 0.102 0.259 0.014 0.000
C 0.294 -0.430 0.222 0.294 -0.430 0.222 0.489 0.378 0.606 0.000
C 0.908 0.937 0.517 0.867 0.931 0.441 -3.127 -0.209 -4.827 0.248
Cl 2.070 1.334 -0.824 2.070 1.334 -0.824 -0.041 -0.038 0.469 0.000
H -0.752 -1.530 -1.468 -0.752 -1.530 -1.468 0.057 0.015 0.008 0.000
H -1.039 0.277 -1.471 -1.039 0.277 -1.471 -0.038 0.001 -0.012 0.000
H 0.976 -1.262 0.351 0.976 -1.262 0.351 -0.060 -0.068 -0.021 0.000
H 1.380 1.001 1.394 1.380 1.001 1.394 1.779 0.210 3.226 0.000
H 0.098 1.698 0.393 0.098 1.698 0.393 0.803 -0.484 0.467 0.000

Sum of the work: 0.248 eV. Energy above the relaxed shape: 0.234 eV